# Bond dissociation enthalpies (calculated, isolated molecules, 298.15 K, ±0.5 kcal/mol)

## OCc1cc[nH]n1

bond,radicals formed,bond dissociation enthalpy (kcal/mol)
C-H,O[CH]c1cc[nH]n1 + [H] (hydrogen atom),83.3
C-O,[OH] (hydroxyl radical) + [CH2]c1cc[nH]n1,83.9
C-C,[CH2]O + [c]1cc[nH]n1,105.4
O-H,[O]Cc1cc[nH]n1 + [H] (hydrogen atom),105.8
N-H,OCC1=N[N]C=C1 + [H] (hydrogen atom),106.8
C-H,OCc1c[c][nH]n1 + [H] (hydrogen atom),119.5
C-H,OCc1[c]c[nH]n1 + [H] (hydrogen atom),120.9

## CS(=O)(=O)CNS(=O)(=O)c1ccccc1

bond,radicals formed,bond dissociation enthalpy (kcal/mol)
C-S,C[S](=O)=O + [CH2]NS(=O)(=O)c1ccccc1,66.4
C-S,[CH3] (methyl radical) + O=[S](=O)CNS(=O)(=O)c1ccccc1,72.5
N-S,CS(=O)(=O)C[NH] + O=[S](=O)c1ccccc1,74.0
C-S,CS(=O)(=O)CN[S](=O)=O + [c]1ccccc1 (phenyl radical),86.6
C-N,[CH2]S(C)(=O)=O + [NH]S(=O)(=O)c1ccccc1,91.4
C-H,CS(=O)(=O)[CH]NS(=O)(=O)c1ccccc1 + [H] (hydrogen atom),93.4
N-H,CS(=O)(=O)C[N]S(=O)(=O)c1ccccc1 + [H] (hydrogen atom),104.6
C-H,[CH2]S(=O)(=O)CNS(=O)(=O)c1ccccc1 + [H] (hydrogen atom),104.6
C-H,CS(=O)(=O)CNS(=O)(=O)c1cc[c]cc1 + [H] (hydrogen atom),113.3
C-H,CS(=O)(=O)CNS(=O)(=O)c1c[c]ccc1 + [H] (hydrogen atom),113.4
C-H,CS(=O)(=O)CNS(=O)(=O)c1[c]cccc1 + [H] (hydrogen atom),114.2

## Nc1ccnc(O)c1

bond,radicals formed,bond dissociation enthalpy (kcal/mol)
N-H,[NH]c1ccnc(O)c1 + [H] (hydrogen atom),96.9
O-H,Nc1ccnc([O])c1 + [H] (hydrogen atom),97.9
C-N,[NH2] (amino radical) + Oc1c[c]ccn1,106.8
C-H,Nc1c[c]nc(O)c1 + [H] (hydrogen atom),108.5
C-H,Nc1[c]cnc(O)c1 + [H] (hydrogen atom),115.3
C-O,Nc1c[c]ncc1 + [OH] (hydroxyl radical),115.3
C-H,Nc1[c]c(O)ncc1 + [H] (hydrogen atom),115.6

## C=CC1CC(N(C)C)C(=O)O1

bond,radicals formed,bond dissociation enthalpy (kcal/mol)
C-N,C=CC1C[CH]C(=O)O1 + C[N]C,73.3
C-N,C=CC1CC([N]C)C(=O)O1 + [CH3] (methyl radical),76.9
C-H,C=CC1C[C](N(C)C)C(=O)O1 + [H] (hydrogen atom),80.2
C-H,C=C[C]1CC(N(C)C)C(=O)O1 + [H] (hydrogen atom),81.5
C-H,[CH2]N(C)C1CC(C=C)OC1=O + [H] (hydrogen atom),93.1
C-H,C=CC1[CH]C(N(C)C)C(=O)O1 + [H] (hydrogen atom),99.2
C-C,[CH]=C (vinyl radical) + CN(C)C1C[CH]OC1=O,99.3
C-H,C=[C]C1CC(N(C)C)C(=O)O1 + [H] (hydrogen atom),109.4
C-H,[CH]=CC1CC(N(C)C)C(=O)O1 + [H] (hydrogen atom),111.7

## O=C(O)c1cscc1[N+](=O)[O-]

bond,radicals formed,bond dissociation enthalpy (kcal/mol)
C-N,O=C(O)c1[c]csc1 + O=[N+][O-],69.0
C-C,O=[C]O + O=[N+]([O-])c1[c]csc1,105.3
C-O,O=[C]c1cscc1[N+](=O)[O-] + [OH] (hydroxyl radical),108.1
O-H,[O]C(=O)c1cscc1[N+](=O)[O-] + [H] (hydrogen atom),110.9
C-H,O=C(O)c1cs[c]c1[N+](=O)[O-] + [H] (hydrogen atom),119.9
C-H,O=C(O)c1[c]scc1[N+](=O)[O-] + [H] (hydrogen atom),120.1

## O=CCCCF

bond,radicals formed,bond dissociation enthalpy (kcal/mol)
C-C,[CH2]C=O + [CH2]CF,84.3
C-C,[CH]=O (formyl radical) + [CH2]CCF,84.4
C-H,O=[C]CCCF + [H] (hydrogen atom),89.7
C-H,O=C[CH]CCF + [H] (hydrogen atom),91.5
C-C,[CH2]CC=O + [CH2]F,92.4
C-H,O=CCC[CH]F + [H] (hydrogen atom),100.0
C-H,O=CC[CH]CF + [H] (hydrogen atom),100.6
C-F,[CH2]CCC=O + [F] (fluorine atom),113.7

## ONc1nnco1

bond,radicals formed,bond dissociation enthalpy (kcal/mol)
N-O,[OH] (hydroxyl radical) + [NH]c1nnco1,48.1
O-H,[O]Nc1nnco1 + [H] (hydrogen atom),77.8
N-H,O[N]c1nnco1 + [H] (hydrogen atom),79.0
C-N,[NH]O + [c]1nnco1,93.8
C-H,ONc1nn[c]o1 + [H] (hydrogen atom),120.8

## CCCC=C=CC(C)=O

bond,radicals formed,bond dissociation enthalpy (kcal/mol)
C-C,[CH]=C=CCCC + C[C]=O (acetyl radical),76.1
C-C,[CH2]C (ethyl radical) + [CH2]C=C=CC(C)=O,76.5
C-C,[CH2]CC + [CH]=C=CC(C)=O,78.0
C-H,CCC[C]=C=CC(C)=O + [H] (hydrogen atom),85.0
C-C,CCCC=C=C[C]=O + [CH3] (methyl radical),86.0
C-H,CC[CH]C=C=CC(C)=O + [H] (hydrogen atom),86.5
C-C,[CH3] (methyl radical) + [CH2]CC=C=CC(C)=O,89.8
C-H,CCCC=C=[C]C(C)=O + [H] (hydrogen atom),91.7
C-H,[CH2]C(=O)C=C=CCCC + [H] (hydrogen atom),96.6
C-H,C[CH]CC=C=CC(C)=O + [H] (hydrogen atom),98.8
C-H,[CH2]CCC=C=CC(C)=O + [H] (hydrogen atom),101.6